# Effects of one substituent, calculated (gas phase, 298.15 K, machine-learned potential, ±2 kJ/mol)

## Deprotonation enthalpy

| substituent | molecule | product | deprotonation enthalpy (kJ/mol) |
| --- | --- | --- | --- |
| nitro | O=C(Cc1ccccc1)NC[N+](=O)[O-] | O=C(Cc1ccccc1)[N-]C[N+](=O)[O-] | 1430.1 |
| acetyl | CC(=O)CNC(=O)Cc1ccccc1 | CC(=O)C[N-]C(=O)Cc1ccccc1 | 1454.1 |
| acetamido | CC(=O)NCNC(=O)Cc1ccccc1 | CC(=O)NC[N-]C(=O)Cc1ccccc1 | 1455.9 |
| fluoro | O=C(Cc1ccccc1)NCF | O=C(Cc1ccccc1)[N-]CF | 1463.3 |
| acetoxy | CC(=O)OCNC(=O)Cc1ccccc1 | CC(=O)OC[N-]C(=O)Cc1ccccc1 | 1471.2 |
| methoxycarbonyl | COC(=O)CNC(=O)Cc1ccccc1 | COC(=O)C[N-]C(=O)Cc1ccccc1 | 1472.0 |
| methylthio | CSCNC(=O)Cc1ccccc1 | CSC[N-]C(=O)Cc1ccccc1 | 1473.9 |
| benzyl | O=C(Cc1ccccc1)NCCc1ccccc1 | O=C(Cc1ccccc1)[N-]CCc1ccccc1 | 1482.3 |
| isopropyl | CC(C)CNC(=O)Cc1ccccc1 | CC(C)C[N-]C(=O)Cc1ccccc1 | 1489.5 |
| cyclopropyl | O=C(Cc1ccccc1)NCC1CC1 | O=C(Cc1ccccc1)[N-]CC1CC1 | 1490.3 |
| ethyl | CCCNC(=O)Cc1ccccc1 | CCC[N-]C(=O)Cc1ccccc1 | 1491.4 |
| H | CNC(=O)Cc1ccccc1 | C[N-]C(=O)Cc1ccccc1 | 1496.4 |

## Oxidation of the sulfur atom with hydrogen peroxide with OO

| substituent | molecule | product | reaction enthalpy (kJ/mol) |
| --- | --- | --- | --- |
| propynyl | CC#CCSCc1ccc(C#N)cc1 | CC#CCS(=O)Cc1ccc(C#N)cc1 + O | -221.8 |
| H | CSCc1ccc(C#N)cc1 | CS(=O)Cc1ccc(C#N)cc1 + O | -219.5 |
| ethyl | CCCSCc1ccc(C#N)cc1 | CCCS(=O)Cc1ccc(C#N)cc1 + O | -218.3 |
| allyl | C=CCCSCc1ccc(C#N)cc1 | C=CCCS(=O)Cc1ccc(C#N)cc1 + O | -217.1 |
| 4-methylphenyl | Cc1ccc(CSCc2ccc(C#N)cc2)cc1 | Cc1ccc(CS(=O)Cc2ccc(C#N)cc2)cc1 + O | -215.9 |
| chloromethyl | N#Cc1ccc(CSCCCl)cc1 | N#Cc1ccc(CS(=O)CCCl)cc1 + O | -214.2 |
| 4-pyridyl | N#Cc1ccc(CSCc2ccncc2)cc1 | N#Cc1ccc(CS(=O)Cc2ccncc2)cc1 + O | -214.2 |
| benzyl | N#Cc1ccc(CSCCc2ccccc2)cc1 | N#Cc1ccc(CS(=O)CCc2ccccc2)cc1 + O | -214.0 |
| bromo | N#Cc1ccc(CSCBr)cc1 | N#Cc1ccc(CS(=O)CBr)cc1 + O | -210.2 |
| formyl | N#Cc1ccc(CSCC=O)cc1 | N#Cc1ccc(CS(=O)CC=O)cc1 + O | -205.0 |
| phenoxy | N#Cc1ccc(CSCOc2ccccc2)cc1 | N#Cc1ccc(CS(=O)COc2ccccc2)cc1 + O | -204.3 |

## Proton affinity

| substituent | molecule | product | proton affinity (kJ/mol) |
| --- | --- | --- | --- |
| H | OCCCC1CCC1 | [OH2+]CCCC1CCC1 | 793.7 |
| cyanomethyl | N#CCC(CO)CC1CCC1 | N#CCC(C[OH2+])CC1CCC1 | 808.4 |
| hydroxy | OCC(O)CC1CCC1 | OC(C[OH2+])CC1CCC1 | 822.1 |
| cyclobutyl | OCC(CC1CCC1)C1CCC1 | [OH2+]CC(CC1CCC1)C1CCC1 | 823.7 |
| methoxy | COC(CO)CC1CCC1 | COC(C[OH2+])CC1CCC1 | 837.1 |
| hydroxymethyl | OCC(CO)CC1CCC1 | OCC(C[OH2+])CC1CCC1 | 869.9 |